## Interaction energies, computed (gas phase, molecules kept rigid in the shapes that they have in contact, zero with the same shapes far apart, from a machine-learned potential, ±0.1 kcal/mol)

### CSCCCN and hydrogen cyanide, C#N, N···H

distance (Å): interaction energy (kcal/mol)
1.66: -3.8
1.86: -6.7
2.06: -7.4
2.26: -7.0
2.46: -6.2
2.76: -4.9
3.06: -3.8
3.56: -2.4
4.06: -1.6
5.06: -0.7
6.06: -0.4
8.06: -0.1

### N#C/C=C/O and ethane, CC, H···C

2.00: -0.6
2.20: -2.3
2.40: -2.6
2.60: -2.4
2.80: -2.1
3.10: -1.5
3.40: -1.0
3.90: -0.5
4.40: -0.3
5.40: -0.1
6.40: -0.1
8.40: 0.0

### FC(F)BCS and ethane, CC, B···C

2.61: -1.4
2.81: -3.3
3.01: -3.7
3.21: -3.5
3.41: -3.0
3.71: -2.2
4.01: -1.6
4.51: -0.9
5.01: -0.5
6.01: -0.2
7.01: -0.1
9.01: 0.0